Isomers (calculated, isolated molecules, 298.15 K, ±0.2 kcal/mol):

**C10H10N2O**

isomer,enthalpy above the lowest of these (kcal/mol)
CC#CC/C(=N\O)c1ccncc1,0.0
CC#CC/C(=N/O)c1ccncc1,2.1

**C7H9BO3**

isomer,enthalpy above the lowest of these (kcal/mol)
C/C(=C\B(O)O)c1ccco1,0.0
C/C(=C/B(O)O)c1ccco1,0.0